Calculated positions (Å) and forces (eV/Å, ±0.009), distorted molecules. Atoms in the order of the SMILES, hydrogens last

CC(=O)OC1=NCCO1

Energy above the relaxed shape: 1.31 eV

Positions:
C1 2.11 0.66 -2.35
C2 1.00 0.89 -1.24
O3 0.42 1.73 -0.99
O4 0.96 -0.43 -0.61
C5 0.02 -0.45 0.37
N6 0.27 -0.42 1.60
C7 -1.04 -0.59 2.24
C8 -2.05 -0.45 1.09
O9 -1.24 -0.59 -0.09
H10 3.05 0.35 -1.91
H11 1.81 -0.10 -3.07
H12 2.21 1.62 -2.85
H13 -1.18 0.16 3.01
H14 -1.08 -1.57 2.72
H15 -2.82 -1.22 1.07
H16 -2.51 0.53 1.06

Forces:
C1 -0.96 0.89 0.75
C2 12.01 -16.11 -6.07
O3 -10.10 14.52 4.67
O4 -0.95 0.98 0.52
C5 0.59 -0.52 -0.40
N6 -0.16 0.06 0.30
C7 0.03 0.03 0.00
C8 -0.03 -0.06 -0.01
O9 -0.16 0.07 0.08
H10 -0.20 0.07 0.18
H11 -0.21 0.04 0.15
H12 0.20 0.00 -0.22
H13 -0.02 0.01 0.02
H14 -0.01 -0.02 0.01
H15 0.00 0.02 0.01
H16 -0.02 0.03 0.01

Bond to hydrogen, length, relaxed length, force on H away from its neighbour:
C1–H10 1.08 1.08 -0.12
C1–H11 1.09 1.09 -0.07
C1–H12 1.09 1.09 0.12
C7–H13 1.08 1.08 0.02
C7–H14 1.09 1.09 0.02
C8–H15 1.09 1.09 -0.01
C8–H16 1.08 1.08 0.04

OB(O)CC(=S)Cc1ccccc1

Energy above the relaxed shape: 11.30 eV

Positions:
O1 1.23 2.25 0.80
B2 1.90 0.86 0.61
O3 2.55 0.22 1.55
C4 1.88 0.13 -0.89
C5 1.66 -1.00 -0.88
S6 2.42 -2.36 -0.42
C7 0.05 -1.27 -1.38
C8 -0.85 -0.78 -0.56
C9 -0.93 -1.03 0.84
C10 -1.93 -0.19 1.61
C11 -2.56 0.74 1.11
C12 -2.42 1.13 -0.18
C13 -1.59 0.42 -0.95
H14 1.39 2.64 1.50
H15 2.79 -0.50 1.48
H16 1.15 0.97 -1.61
H17 3.17 0.31 -1.26
H18 0.06 -0.98 -2.55
H19 0.08 -2.38 -1.29
H20 -0.57 -1.86 1.18
H21 -2.02 -0.60 2.73
H22 -3.29 1.09 1.63
H23 -3.05 1.74 -0.59
H24 -1.56 0.65 -2.02

Forces:
O1 -0.55 -10.38 -12.19
B2 -1.76 3.57 -0.81
O3 -6.65 20.26 3.35
C4 6.73 26.48 -2.33
C5 -8.09 -21.98 -1.04
S6 0.94 -0.47 0.35
C7 6.51 -5.23 -5.76
C8 -5.09 6.34 5.77
C9 -4.59 5.87 -2.91
C10 7.54 -10.59 5.17
C11 -1.70 4.09 -3.59
C12 2.60 -3.01 0.90
C13 1.61 -1.96 -1.94
H14 2.77 5.67 11.18
H15 6.74 -20.02 -2.27
H16 2.09 -2.54 1.92
H17 -3.32 0.07 1.29
H18 -0.31 -0.35 2.67
H19 -0.19 0.58 -0.57
H20 2.34 -4.54 2.50
H21 -0.13 1.28 -2.49
H22 -4.21 2.73 3.12
H23 -3.40 4.07 -2.28
H24 0.14 0.05 -0.04

Bond to hydrogen, length, relaxed length, force on H away from its neighbour:
O1–H14 0.82 0.96 12.83
O3–H15 0.76 0.96 21.24
C4–H16 1.33 1.09 -3.80
C4–H17 1.35 1.09 -3.51
C7–H18 1.21 1.10 -2.68
C7–H19 1.11 1.09 -0.63
C9–H20 0.97 1.08 5.65
C10–H21 1.20 1.07 -2.76
C11–H22 0.96 1.08 5.87
C12–H23 0.97 1.08 5.74
C13–H24 1.09 1.09 0.05